# Reaction thermochemistry, calculated (isolated molecules, 298.15 K, ±0.02 to 0.05 eV)

reaction	heat of reaction (eV)
COCSCC1CC1 + ClCl = COC(Cl)SCC1CC1 + Cl	-1.323
COCSCC1CC1 + C = CC1CC1 + COCSC	0.182
COCSCC1CC1 + [H][H] = CCCCSCOC	-1.533
COCSCC1CC1 + ClCl = ClCOCSCC1CC1 + Cl	-1.359
COCSCC1CC1 + [H][H] = COCSCC(C)C	-1.621
COCSCC1CC1 + OO = COCS(=O)CC1CC1 + O	-2.129
COCSCN + ClCl = NCSCOCCl + Cl	-1.350
COCSCN + OO = COCS(=O)CN + O	-2.149
COCSCN + ClCl = COCSC(N)Cl + Cl	-1.324
COCSCN(C)C + ClCl = COCSC(Cl)N(C)C + Cl	-1.409
COCSCN(C)C + ClCl = COCSCN(C)CCl + Cl	-1.399
COCSCN(C)C + OO = COCS(=O)CN(C)C + O	-2.062
COCSCOC(C)=O + O = CC(=O)O + COCSCO	0.020
COCSCOC(C)=O + C = CC + COCSCOC=O	0.439
COCSCOC(C)=O + ClCl = COC(Cl)SCOC(C)=O + Cl	-1.368
COCSCOC(C)=O + ClCl = CC(=O)OCSCOCCl + Cl	-1.379
COCSCOC(C)=O + OO = COCS(=O)COC(C)=O + O	-2.016
COc1ccc(CSCCN)cc1 + ClCl = COc1ccc(CSCCN)c(Cl)c1 + Cl	-1.275
COc1ccc(CSCCN)cc1 + O[N+](=O)[O-] = COc1ccc(CSCCN)c([N+](=O)[O-])c1 + O	-1.211
COc1ccc(CSCCN)cc1 + O[N+](=O)[O-] = COc1ccc(CSCCN)cc1[N+](=O)[O-] + O	-1.034
COc1ccc(CSCCN)cc1 + ClCl = COc1ccc(CSCC(N)Cl)cc1 + Cl	-1.512
COc1ccc(CSCCN)cc1 + C = CCSCc1ccc(OC)cc1 + CN	0.241
COc1ccc(CSCCN)cc1 + OO = COc1ccc(CS(=O)CCN)cc1 + O	-2.245
COc1ccc(CSCCN)cc1 + ClCl = COc1ccc(CSC(Cl)CN)cc1 + Cl	-1.337
COc1ccc(CSCCN)cc1 + ClCl = COc1ccc(CSCCN)cc1Cl + Cl	-1.173
COc1ccc(CSCCO)cc1 + ClCl = COc1ccc(CSC(Cl)CO)cc1 + Cl	-1.265
COc1ccc(CSCCO)cc1 + ClCl = COc1ccc(CSCCO)c(Cl)c1 + Cl	-1.272
COc1ccc(CSCCO)cc1 + O[N+](=O)[O-] = COc1ccc(CSCCO)c([N+](=O)[O-])c1 + O	-1.199
COc1ccc(CSCCO)cc1 + O[N+](=O)[O-] = COc1ccc(CSCCO)cc1[N+](=O)[O-] + O	-1.053
COc1ccc(CSCCO)cc1 = COc1ccc(CSCC=O)cc1 + [H][H]	0.757
COc1ccc(CSCCO)cc1 + C = COc1ccc(C)cc1 + CSCCO	0.207
COc1ccc(CSCCO)cc1 + ClCl = OCCSCc1ccc(OCCl)cc1 + Cl	-1.301
COc1ccc(CSCCO)cc1 = C=CSCc1ccc(OC)cc1 + O	0.452
COc1ccc(CSCN)cc1 + ClCl = NCSCc1ccc(OCCl)cc1 + Cl	-1.287
COc1ccc(CSCN)cc1 + O[N+](=O)[O-] = COc1ccc(CSCN)c([N+](=O)[O-])c1 + O	-1.209
COc1ccc(CSCN)cc1 + C = COc1ccc(C)cc1 + CSCN	0.206
COc1ccc(CSCN)cc1 + ClCl = COc1ccc(CSCN)c(Cl)c1 + Cl	-1.297
COc1ccc(CSCN)cc1 + ClCl = COc1ccc(CSC(N)Cl)cc1 + Cl	-1.397
COc1ccc(CSCN)cc1 + OO = COc1ccc(CS(=O)CN)cc1 + O	-2.297
COc1ccc(CSCN)cc1 + ClCl = COc1ccc(CSCN)cc1Cl + Cl	-1.190
COc1ccc(CSCN)cc1 + O[N+](=O)[O-] = COc1ccc(CSCN)cc1[N+](=O)[O-] + O	-1.091
COc1ccc(CSCc2ccc(N)cc2)cc1 + O[N+](=O)[O-] = COc1ccc(CSCc2ccc(N)cc2[N+](=O)[O-])cc1 + O	-1.301
COc1ccc(CSCc2ccc(N)cc2)cc1 + ClCl = COc1ccc(CSCc2ccc(N)cc2)cc1Cl + Cl	-1.218
COc1ccc(CSCc2ccc(N)cc2)cc1 + O[N+](=O)[O-] = COc1ccc(CSCc2ccc(N)cc2)c([N+](=O)[O-])c1 + O	-1.242
COc1ccc(CSCc2ccc(N)cc2)cc1 + ClCl = COc1ccc(CSCc2ccc(N)cc2Cl)cc1 + Cl	-1.299
COc1ccc(CSCc2ccc(N)cc2)cc1 + OO = COc1ccc(CS(=O)Cc2ccc(N)cc2)cc1 + O	-2.286
COc1ccc(CSCc2ccc(N)cc2)cc1 + ClCl = COc1ccc(CSC(Cl)c2ccc(N)cc2)cc1 + Cl	-1.257
COc1ccc(CSCc2ccc(N)cc2)cc1 + C = COc1ccc(C)cc1 + CSCc1ccc(N)cc1	0.236
COc1ccc(CSCc2ccc(N)cc2)cc1 + ClCl = COc1ccc(C(Cl)SCc2ccc(N)cc2)cc1 + Cl	-1.249
CP(C)CSC[Si](C)(C)C + ClCl = CP(C)C(Cl)SC[Si](C)(C)C + Cl	-1.254
CP(C)CSC[Si](C)(C)C + ClCl = CP(C)CSC[Si](C)(C)CCl + Cl	-1.084
CP(C)CSC[Si](C)(C)C + OO = CP(C)CS(=O)C[Si](C)(C)C + O	-2.339
CP(C)CSCc1ccc(Cl)cc1 + ClCl = CP(C)C(Cl)SCc1ccc(Cl)cc1 + Cl	-1.248
CP(C)CSCc1ccc(Cl)cc1 + ClCl = CP(C)CSCc1ccc(Cl)cc1Cl + Cl	-1.244
CP(C)CSCc1ccc(Cl)cc1 + O[N+](=O)[O-] = CP(C)CSCc1ccc(Cl)cc1[N+](=O)[O-] + O	-1.153
CP(C)CSCc1ccc(Cl)cc1 + OO = CP(C)CS(=O)Cc1ccc(Cl)cc1 + O	-2.230
CP(C)CSCc1ccc(Cl)cc1 + O[N+](=O)[O-] = CP(C)CSCc1ccc(Cl)c([N+](=O)[O-])c1 + O	-1.047
CP(C)CSCc1ccc(Cl)cc1 + ClCl = CP(CCl)CSCc1ccc(Cl)cc1 + Cl	-1.123
CP(C)CSCc1ccc(Cl)cc1 + C = CSCP(C)C + Cc1ccc(Cl)cc1	0.217
CP(C)CSCc1ccc(Cl)cc1 + ClCl = CP(C)CSCc1ccc(Cl)c(Cl)c1 + Cl	-1.190
CS(=O)(=O)CSCC#N + OO = CS(=O)(=O)CS(=O)CC#N + O	-2.089
CS(=O)(=O)CSCC#N + C = CC#N + CSCS(C)(=O)=O	-0.052
CS(=O)(=O)CSCC#N + ClCl = CS(=O)(=O)C(Cl)SCC#N + Cl	-0.970
CS(=O)(=O)CSCC#N + C = C#N + CCSCS(C)(=O)=O	0.268
CS(=O)(=O)CSCC#N + ClCl = N#CCSCS(=O)(=O)CCl + Cl	-0.994
CS(=O)(=O)CSCC#N + O = CS(=O)(=O)CSCC(N)=O	-0.936
CS(=O)(=O)CSCC(=O)O + ClCl = CS(=O)(=O)C(Cl)SCC(=O)O + Cl	-0.978
CS(=O)(=O)CSCC(=O)O + C = CCSCS(C)(=O)=O + O=CO	0.337
CS(=O)(=O)CSCC(=O)O + ClCl = O=C(O)CSCS(=O)(=O)CCl + Cl	-1.004
CS(=O)(=O)CSCC(=O)O + CO = COC(=O)CSCS(C)(=O)=O + O	-0.240
CS(=O)(=O)CSCC(=O)O + C = CC(=O)O + CSCS(C)(=O)=O	0.046
CS(=O)(=O)CSCC(=O)O + CN = CNC(=O)CSCS(C)(=O)=O + O	-0.416
CS(=O)(=O)CSCC(=O)O = CSCS(C)(=O)=O + O=C=O	-0.349
CS(=O)(=O)CSCC(=O)O + OO = CS(=O)(=O)CS(=O)CC(=O)O + O	-2.025